Tautomeric equilibria (computed, isolated molecules, 298.15 K, ±0.3 to 0.9 kcal/mol):

tautomer A,tautomer B,ΔH (A to B) (kcal/mol),ΔG (A to B) (kcal/mol),B at equilibrium (%)
CC(=O)Oc1cc(C=O)n[nH]1,C=C(O)OC1=CC(=CO)N=N1,47.1,48.0,<1
CC(=O)Oc1cc(C=O)n[nH]1,C=C(O)Oc1cc(C=O)n[nH]1,27.8,28.0,<1
CC(=O)Oc1cc(C=O)n[nH]1,CC(=O)Oc1cc(C=O)[nH]n1,-0.7,-0.9,82
CC(=O)Oc1cc(C=O)n[nH]1,C=C(O)OC1=CC(C=O)N=N1,56.7,56.5,<1
CSC1CCC(C(=O)c2nnc3c(Br)cnnc3n2)C(F)N1,CSC1CCC(=C(O)c2nnc3c(Br)cnnc3n2)C(F)N1,4.6,4.5,<1
Fc1cc(S)on1,FC1=NOC(=S)C1,6.8,7.7,<1
Fc1cc(S)on1,Fc1cc(=S)o[nH]1,11.0,12.1,<1
Fc1c[nH]c2cc(S)ccc12,Fc1c[nH]c2c1=CCC(=S)C=2,28.2,28.1,<1
Fc1c[nH]c2cc(S)ccc12,FC1=CN=C2CC(S)=CC=C12,31.4,31.0,<1
Fc1c[nH]c2cc(S)ccc12,FC1=CN=C2C=C(S)C=CC12,37.1,37.6,<1
Fc1c[nH]c2cc(S)ccc12,FC1=CN=C2CC(=S)C=CC12,38.2,38.9,<1